Enthalpies of isomers (computed, isolated molecules, 298.15 K):

C11H14N6O2S (±1.3 kJ/mol)

{"isomer": "C1CC[C@H]2c3[nH]nnc3[C@@H](OCc3nnon3)S[C@@H]2C1", "relative_enthalpy_kj_per_mol": 0.0}
{"isomer": "C1CC[C@@H]2S[C@@H](OCc3nnon3)c3nn[nH]c3[C@@H]2C1", "relative_enthalpy_kj_per_mol": 1.2}
{"isomer": "C1CC[C@H]2c3[nH]nnc3[C@H](OCc3nnon3)S[C@@H]2C1", "relative_enthalpy_kj_per_mol": 8.3}
{"isomer": "C1CC[C@@H]2S[C@H](OCc3nnon3)c3nn[nH]c3[C@@H]2C1", "relative_enthalpy_kj_per_mol": 4.2}

C12H14O (±2 kJ/mol)

{"isomer": "O=C(Cc1ccccc1)C1CCC1", "relative_enthalpy_kj_per_mol": 107.0}
{"isomer": "CC(=O)c1cccc2c1CCCC2", "relative_enthalpy_kj_per_mol": 0.0}
{"isomer": "O=C(c1ccccc1)C1CCCC1", "relative_enthalpy_kj_per_mol": 26.1}

C4H8BF3O4 (±2 kJ/mol)

{"isomer": "OB(O)COCOCC(F)(F)F", "relative_enthalpy_kj_per_mol": 83.1}
{"isomer": "OB(O)[C@H](O)[C@H](O)CC(F)(F)F", "relative_enthalpy_kj_per_mol": 0.0}

C10H13NO (±2 kJ/mol)

{"isomer": "CC/N=C/c1ccc(OC)cc1", "relative_enthalpy_kj_per_mol": 81.2}
{"isomer": "Nc1ccc(/C=C/CCO)cc1", "relative_enthalpy_kj_per_mol": 46.0}
{"isomer": "CC(C)(C)c1ccncc1C=O", "relative_enthalpy_kj_per_mol": 42.3}
{"isomer": "CCc1ncccc1CC(C)=O", "relative_enthalpy_kj_per_mol": 0.0}
{"isomer": "N[C@H]1CCC=C[C@@H]1c1ccco1", "relative_enthalpy_kj_per_mol": 96.3}
{"isomer": "O=CCNCCc1ccccc1", "relative_enthalpy_kj_per_mol": 63.0}

C8H12N2 (±1.9 kJ/mol)

{"isomer": "Cc1cccnc1N(C)C", "relative_enthalpy_kj_per_mol": 68.0}
{"isomer": "CCc1cccnc1CN", "relative_enthalpy_kj_per_mol": 44.4}
{"isomer": "Cc1ncc(C(C)C)cn1", "relative_enthalpy_kj_per_mol": 21.8}
{"isomer": "CC(C)c1ncccc1N", "relative_enthalpy_kj_per_mol": 18.8}
{"isomer": "CC(C)c1cccnc1N", "relative_enthalpy_kj_per_mol": 0.0}

C9H13NO2S (±2 kJ/mol)

{"isomer": "CC(C)c1cnccc1S(C)(=O)=O", "relative_enthalpy_kj_per_mol": 22.7}
{"isomer": "CC(C)c1cc(S(C)(=O)=O)ccn1", "relative_enthalpy_kj_per_mol": 5.0}
{"isomer": "CC(C)c1ccc(S(C)(=O)=O)cn1", "relative_enthalpy_kj_per_mol": 2.3}
{"isomer": "CC(C)c1ccnc(S(C)(=O)=O)c1", "relative_enthalpy_kj_per_mol": 7.6}
{"isomer": "CC(C)c1cccc(S(C)(=O)=O)n1", "relative_enthalpy_kj_per_mol": 0.0}
{"isomer": "CC(C)c1ccc(S(C)(=O)=O)nc1", "relative_enthalpy_kj_per_mol": 11.3}

C4H9BN2O2 (±0.8 kJ/mol)

{"isomer": "NC/C=C/C=N\\B(O)O", "relative_enthalpy_kj_per_mol": 3.2}
{"isomer": "NC/C=C\\C=N/B(O)O", "relative_enthalpy_kj_per_mol": 13.3}
{"isomer": "NC/C=C\\C=N\\B(O)O", "relative_enthalpy_kj_per_mol": 9.2}
{"isomer": "NC/C=C/C=N/B(O)O", "relative_enthalpy_kj_per_mol": 0.0}

C12H12O3 (±1 kJ/mol)

{"isomer": "O=C(O)/C=C/C(=O)CCc1ccccc1", "relative_enthalpy_kj_per_mol": 0.0}
{"isomer": "O=C(O)/C=C\\C(=O)CCc1ccccc1", "relative_enthalpy_kj_per_mol": 11.0}